# Conformers, calculated (gas phase, atoms numbered as in the SMILES, hydrogens last, machine-learned potential, ±0.4 kJ/mol)

## O[C@@](Oc1cnccn1)(c1ncoc1S)[C@@H]1CCCN1

| conformer | shape | relative energy (kJ/mol) |
| --- | --- | --- |
| 1 | H21-O1-C2-O3 -78°; O1-C2-O3-C4 66°; C2-O3-C4-C5 168°; O1-C2-C10-N11 14°; O13-C14-S15-H26 152°; hydrogen bond O1-H···N9 2.21 Å | 0.0 |
| 2 | H21-O1-C2-O3 -67°; O1-C2-O3-C4 65°; C2-O3-C4-C5 165°; O1-C2-C10-N11 -146°; O13-C14-S15-H26 -145°; hydrogen bond O1-H···N9 2.07 Å | 6.5 |
| 3 | H21-O1-C2-O3 -59°; O1-C2-O3-C4 65°; C2-O3-C4-C5 160°; O1-C2-C10-N11 -151°; O13-C14-S15-H26 176°; hydrogen bond O1-H···N9 1.98 Å | 17.6 |
| 4 | H21-O1-C2-O3 78°; O1-C2-O3-C4 69°; C2-O3-C4-C5 -16°; O1-C2-C10-N11 -164°; O13-C14-S15-H26 174°; hydrogen bond O1-H···N20 1.95 Å | 19.7 |

## O[C@@H](S)Cc1cnoc1

| conformer | shape | relative energy (kJ/mol) |
| --- | --- | --- |
| 1 | H10-O1-C2-S3 43°; O1-C2-S3-H12 66°; O1-C2-C4-C5 -64°; C2-C4-C5-C6 67° | 0.0 |
| 2 | H10-O1-C2-S3 -56°; O1-C2-S3-H12 -61°; O1-C2-C4-C5 -60°; C2-C4-C5-C6 -87° | 4.7 |
| 3 | H10-O1-C2-S3 48°; O1-C2-S3-H12 64°; O1-C2-C4-C5 64°; C2-C4-C5-C6 127° | 5.1 |
| 4 | H10-O1-C2-S3 46°; O1-C2-S3-H12 60°; O1-C2-C4-C5 167°; C2-C4-C5-C6 -86° | 6.6 |
| 5 | H10-O1-C2-S3 -45°; O1-C2-S3-H12 -59°; O1-C2-C4-C5 64°; C2-C4-C5-C6 -59° | 7.2 |

## O[C@@H](S[C@@]1(C#Cc2nn[nH]n2)CSCS1)c1ccccc1

| conformer | shape | relative energy (kJ/mol) |
| --- | --- | --- |
| 1 | H22-O1-C2-S3 62°; O1-C2-S3-C4 -86°; C2-S3-C4-C5 56°; O1-C2-C16-C17 -29° | 0.0 |
| 2 | H22-O1-C2-S3 -72°; O1-C2-S3-C4 -64°; C2-S3-C4-C5 -49°; O1-C2-C16-C17 -62° | 5.9 |
| 3 | H22-O1-C2-S3 179°; O1-C2-S3-C4 -63°; C2-S3-C4-C5 -45°; O1-C2-C16-C17 144° | 6.3 |
| 4 | H22-O1-C2-S3 35°; O1-C2-S3-C4 75°; C2-S3-C4-C5 -50°; O1-C2-C16-C17 164° | 8.2 |
| 5 | H22-O1-C2-S3 -171°; O1-C2-S3-C4 -72°; C2-S3-C4-C5 -56°; O1-C2-C16-C17 140° | 11.2 |